A relaxed molecule, calculated positions (bohr). Atoms in the order of the SMILES, hydrogens last

28
C8H15O4P
C -2.355 6.268 4.684
O -1.077 4.256 3.387
P -2.331 3.152 0.946
O -3.224 4.972 -0.919
O -4.387 1.321 2.057
C -6.130 0.168 0.332
O -0.238 1.255 -0.031
C 1.443 1.988 -1.911
C 3.571 0.711 -2.271
C 4.385 -1.545 -0.768
C 3.996 -3.984 -2.201
C 3.579 -6.385 -0.754
C 1.425 -5.175 -2.171
H -4.024 5.535 5.635
H -2.886 7.740 3.353
H -1.027 6.999 6.062
H -6.940 1.587 -0.913
H -5.166 -1.273 -0.776
H -7.592 -0.699 1.476
H 0.832 3.590 -3.017
H 4.747 1.337 -3.823
H 6.377 -1.352 -0.260
H 3.309 -1.623 0.987
H 5.046 -4.147 -3.948
H 3.558 -6.262 1.282
H 4.362 -8.114 -1.501
H -0.013 -4.227 -1.073
H 0.758 -6.094 -3.866

Bonds of each atom but hydrogen, with their lengths:
C1: O2 2.714, H14 2.056, H15 2.054, H16 2.049
O2: C1 2.714, P3 2.958
P3: O2 2.958, O4 2.755, O5 2.969, O7 2.989
O4: P3 2.755
O5: P3 2.969, C6 2.710
C6: O5 2.710, H17 2.054, H18 2.058, H19 2.049
O7: P3 2.989, C8 2.626
C8: O7 2.626, C9 2.508, H20 2.040
C9: C8 2.508, C10 2.830, H21 2.045
C10: C9 2.830, C11 2.855, H22 2.065, H23 2.060
C11: C10 2.855, C12 2.834, C13 2.834, H24 2.045
C12: C11 2.834, C13 2.848, H25 2.040, H26 2.040
C13: C11 2.834, C12 2.848, H27 2.043, H28 2.040

Double bonds: P3=O4, C8=C9

SMILES: COP(=O)(OC)O/C=C\CC1CC1